Computed conformers of C#C[C@]1(NCNN)CCC[C@@H](C(=O)N[C@H]2CCCOC2)C1 (gas phase, atoms numbered as in the SMILES, hydrogens last, ±0.4 kJ/mol)

conformer: shape, energy above the lowest (kJ/mol)
- 1: C2-C3-N4-C5 176°; C3-N4-C5-N6 -102°; N4-C5-N6-N7 -49°; C5-N6-N7-H27 -86°; C10-C11-C12-O13 -51°; C2 on C3 axial; N4 on C3 equatorial; C12 on C11 equatorial; N14 on C15 axial, 0.0
- 2: C2-C3-N4-C5 -56°; C3-N4-C5-N6 64°; N4-C5-N6-N7 52°; C5-N6-N7-H27 147°; C10-C11-C12-O13 -74°, 23.9
- 3: C2-C3-N4-C5 -78°; C3-N4-C5-N6 51°; N4-C5-N6-N7 71°; C5-N6-N7-H27 -86°; C10-C11-C12-O13 -68°, 24.2
- 4: C2-C3-N4-C5 -45°; C3-N4-C5-N6 93°; N4-C5-N6-N7 177°; C5-N6-N7-H27 88°; C10-C11-C12-O13 48°, 24.2
- 5: C2-C3-N4-C5 -59°; C3-N4-C5-N6 -95°; N4-C5-N6-N7 -173°; C5-N6-N7-H27 86°; C10-C11-C12-O13 68°, 24.4